## Calculated conformers of C=C(C)[C@H]1C=CCC[C@H]1F (gas phase, atoms numbered as in the SMILES, hydrogens last, from a machine-learned potential, ±0.4 kJ/mol)

| conformer | shape | energy above the lowest (kJ/mol) |
| --- | --- | --- |
| 1 | C1-C2-C4-C5 -28° | 0.00 |
| 2 | C1-C2-C4-C5 132° | 2.50 |
| 3 | C1-C2-C4-C5 -17° | 2.85 |
| 4 | C1-C2-C4-C5 109° | 6.05 |
| 5 | C1-C2-C4-C5 -128° | 12.56 |